Computed forces (±0.9 kJ/mol/Å), one bond to hydrogen stretched or pressed. Atoms in the order of the SMILES, hydrogens last

molecule	bond	relaxed length (Å)	length (Å)	force on H, away from its neighbour (kJ/mol/Å)	energy above the relaxed shape (kJ/mol)
CC(=O)O/C=N/C(=O)COC(F)(F)F	C9–H20	1.091	1.003	359.3	14.4
C[S@@](=O)c1ccc(-c2ccc(F)cc2)cc1	C6–H21	1.083	0.996	371.4	14.7
O/C=C/Cl	C2–H6	1.079	1.402	-473.1	102.7
CC(C)(C)CC(=O)/C=C(/O)[C@@H]1CO1	C3–H17	1.091	1.309	-375.8	50.3
CC(=O)N[C@@H]1CC[C@@H]([SiH3])C1=O	C1–H13	1.088	1.306	-386.6	51.6
COC(=O)C[C@@](O)(CN)OC	C8–H18	1.090	1.308	-376.1	50.2